# Calculated heats of reaction (gas phase, 298.15 K, ±2 kJ/mol)

| reaction | type | ΔH (kJ/mol) | Gibbs energy of reaction (kJ/mol) |
| --- | --- | --- | --- |
| C#CCCN=C=S + ClCl -> C#CCC(Cl)N=C=S + Cl | chlorination of a saturated carbon | -115 | -112 |